**Bond strengths (calculated, isolated molecules, 298.15 K, some bonds left out, from a machine-learned potential, ±0.5 kcal/mol)**

C=CC(OC(C)=N)C(F)(F)F

bond: radicals formed | bond dissociation enthalpy (kcal/mol)
C-F: C=CC(OC(C)=N)[C](F)F + [F] | 127.1
C-H: [CH]=CC(OC(C)=N)C(F)(F)F + [H] | 112.3
C-H: C=[C]C(OC(C)=N)C(F)(F)F + [H] | 110.6
C-O: C=CC([O])C(F)(F)F + C[C]=N | 99.8
C-C: [CH]=C + CC(=N)O[CH]C(F)(F)F | 99.2
N-H: C=CC(OC(C)=[N])C(F)(F)F + [H] | 98.8
C-C: C=CC(O[C]=N)C(F)(F)F + [CH3] | 96.8
C-H: [CH2]C(=N)OC(C=C)C(F)(F)F + [H] | 96.3
C-H: C=C[C](OC(C)=N)C(F)(F)F + [H] | 87.9
C-C: C=C[CH]OC(C)=N + F[C](F)F | 80.7
C-O: C=C[CH]C(F)(F)F + CC(=N)[O] | 64.2

COc1csc([N+](=O)[O-])n1

C-H: COc1[c]sc([N+](=O)[O-])n1 + [H] | 120.2
C-O: C[O] + O=[N+]([O-])c1n[c]cs1 | 106.6
C-H: [CH2]Oc1csc([N+](=O)[O-])n1 + [H] | 99.0
C-N: COc1cs[c]n1 + O=[N+][O-] | 66.9
C-O: [CH3] + [O]c1csc([N+](=O)[O-])n1 | 65.5

CS(=O)(=O)c1cccc(C=CCCO)c1

C-C: CS(=O)(=O)c1c[c]ccc1 + [CH]=CCCO | 117.5
C-H: CS(=O)(=O)c1[c]ccc(C=CCCO)c1 + [H] | 114.8
C-H: CS(=O)(=O)c1cc[c]c(C=CCCO)c1 + [H] | 113.2
C-H: CS(=O)(=O)c1c[c]cc(C=CCCO)c1 + [H] | 113.1
C-H: CS(=O)(=O)c1[c]c(C=CCCO)ccc1 + [H] | 112.2
C-H: CS(=O)(=O)c1cccc(C=[C]CCO)c1 + [H] | 107.9
O-H: CS(=O)(=O)c1cccc(C=CCC[O])c1 + [H] | 106.2
C-H: CS(=O)(=O)c1cccc([C]=CCCO)c1 + [H] | 104.9
C-H: [CH2]S(=O)(=O)c1cccc(C=CCCO)c1 + [H] | 104.5
C-C: [CH]=Cc1cccc(S(C)(=O)=O)c1 + [CH2]CO | 102.4
C-O: [CH2]CC=Cc1cccc(S(C)(=O)=O)c1 + [OH] | 95.5
C-H: CS(=O)(=O)c1cccc(C=CC[CH]O)c1 + [H] | 95.1
C-H: CS(=O)(=O)c1cccc(C=C[CH]CO)c1 + [H] | 83.4
C-S: C[S](=O)=O + OCCC=Cc1c[c]ccc1 | 83.1
C-S: [CH3] + O=[S](=O)c1cccc(C=CCCO)c1 | 71.8
C-C: [CH2]C=Cc1cccc(S(C)(=O)=O)c1 + [CH2]O | 68.6

C=C(C)C1COC(=O)C1CC(=O)O

C-H: [CH]=C(C)C1COC(=O)C1CC(=O)O + [H] | 112.3
O-H: C=C(C)C1COC(=O)C1CC([O])=O + [H] | 110.5
C-O: C=C(C)C1COC(=O)C1C[C]=O + [OH] | 110.1
C-C: C=[C]C1COC(=O)C1CC(=O)O + [CH3] | 100.0
C-C: C=[C]C + O=C(O)CC1[CH]COC1=O | 98.2
C-H: C=C(C)C1[CH]OC(=O)C1CC(=O)O + [H] | 97.5
C-H: C=C(C)C1COC(=O)C1[CH]C(=O)O + [H] | 95.5
C-C: [CH2]C1C(=O)OCC1C(=C)C + O=[C]O | 94.3
C-H: C=C(C)C1COC(=O)[C]1CC(=O)O + [H] | 92.5
C-H: [CH2]C(=C)C1COC(=O)C1CC(=O)O + [H] | 88.4
C-H: C=C(C)[C]1COC(=O)C1CC(=O)O + [H] | 87.6
C-C: C=C(C)C1[CH]C(=O)OC1 + [CH2]C(=O)O | 82.9

CS(=O)(=O)C1CN1

C-H: CS(=O)(=O)C1[CH]N1 + [H] | 105.9
C-H: CS(=O)(=O)[C]1CN1 + [H] | 105.0
C-H: [CH2]S(=O)(=O)C1CN1 + [H] | 104.8
N-H: CS(=O)(=O)C1C[N]1 + [H] | 95.9
C-S: C[S](=O)=O + [CH]1CN1 | 77.9
C-S: [CH3] + O=[S](=O)C1CN1 | 73.3

NCOC(=O)NCBr

N-H: NCOC(=O)[N]CBr + [H] | 109.2
N-H: [NH]COC(=O)NCBr + [H] | 103.7
C-O: NC[O] + O=[C]NCBr | 100.8
C-N: NCO[C]=O + [NH]CBr | 100.7
C-H: N[CH]OC(=O)NCBr + [H] | 98.9
C-H: NCOC(=O)N[CH]Br + [H] | 96.7
C-N: [NH]C(=O)OCN + [CH2]Br | 95.3
C-N: [NH2] + [CH2]OC(=O)NCBr | 91.2
C-O: [CH2]N + [O]C(=O)NCBr | 89.3
C-Br: [CH2]NC(=O)OCN + [Br] | 63.5

CC(=O)OOC(=O)Cc1ccco1

C-H: CC(=O)OOC(=O)Cc1[c]cco1 + [H] | 120.2
C-H: CC(=O)OOC(=O)Cc1cc[c]o1 + [H] | 120.0
C-H: CC(=O)OOC(=O)Cc1c[c]co1 + [H] | 120.0
C-C: [CH2]C(=O)OOC(C)=O + [c]1ccco1 | 107.1
C-H: [CH2]C(=O)OOC(=O)Cc1ccco1 + [H] | 99.4
C-O: C[C]=O + [O]OC(=O)Cc1ccco1 | 85.9
C-O: CC(=O)O[O] + O=[C]Cc1ccco1 | 85.5
C-H: CC(=O)OOC(=O)[CH]c1ccco1 + [H] | 79.2
O-O: CC([O])=O + [O]C(=O)Cc1ccco1 | 34.7

NC(=O)c1cnccc1C(=O)O

C-H: NC(=O)c1cnc[c]c1C(=O)O + [H] | 115.2
N-H: [NH]C(=O)c1cnccc1C(=O)O + [H] | 113.6
O-H: NC(=O)c1cnccc1C([O])=O + [H] | 112.3
C-O: NC(=O)c1cnccc1[C]=O + [OH] | 110.2
C-H: NC(=O)c1cn[c]cc1C(=O)O + [H] | 108.6
C-H: NC(=O)c1[c]nccc1C(=O)O + [H] | 104.6
C-C: NC(=O)c1[c]ccnc1 + O=[C]O | 100.4
C-C: N[C]=O + O=C(O)c1[c]cncc1 | 98.8
C-N: [NH2] + O=[C]c1cnccc1C(=O)O | 94.9